## Calculated effects of one substituent (isolated molecules, 298.15 K, ±0.5 kcal/mol)

### Bond dissociation enthalpy

| substituent | molecule | product | bond dissociation enthalpy (kcal/mol) |
| --- | --- | --- | --- |
| H | CC(=O)OC(C)C(C)C | C[C]=O + CC(C)C(C)[O] | 100.9 |
| methyl | CCC(OC(C)=O)C(C)C | CCC([O])C(C)C + C[C]=O | 100.1 |
| phenoxy | CC(=O)OC(COc1ccccc1)C(C)C | C[C]=O + CC(C)C([O])COc1ccccc1 | 100.6 |
| isopropenyl | C=C(C)CC(OC(C)=O)C(C)C | C=C(C)CC([O])C(C)C + C[C]=O | 100.6 |
| isopropyl | CC(=O)OC(CC(C)C)C(C)C | C[C]=O + CC(C)CC([O])C(C)C | 100.8 |
| silyl | CC(=O)OC(C[SiH3])C(C)C | C[C]=O + CC(C)C([O])C[SiH3] | 100.7 |

| substituent | molecule | product | bond dissociation enthalpy (kcal/mol) |
| --- | --- | --- | --- |
| 4-cyanophenyl | CC(=O)OC(CN(C)C)c1ccc(C#N)cc1 | C[C]=O + CN(C)CC([O])c1ccc(C#N)cc1 | 95.1 |
| methyl | CC(=O)OC(C)CN(C)C | C[C]=O + CC([O])CN(C)C | 98.0 |
| formyl | CC(=O)OC(C=O)CN(C)C | C[C]=O + CN(C)CC([O])C=O | 94.0 |
| cyano | CC(=O)OC(C#N)CN(C)C | C[C]=O + CN(C)CC([O])C#N | 95.4 |
| H | CC(=O)OCCN(C)C | C[C]=O + CN(C)CC[O] | 98.1 |
| phenyl | CC(=O)OC(CN(C)C)c1ccccc1 | C[C]=O + CN(C)CC([O])c1ccccc1 | 95.7 |
| difluoromethyl | CC(=O)OC(CN(C)C)C(F)F | C[C]=O + CN(C)CC([O])C(F)F | 96.5 |
| 4-aminophenyl | CC(=O)OC(CN(C)C)c1ccc(N)cc1 | C[C]=O + CN(C)CC([O])c1ccc(N)cc1 | 95.8 |

### Deprotonation enthalpy

| substituent | molecule | product | deprotonation enthalpy (kcal/mol) |
| --- | --- | --- | --- |
| methoxycarbonyl | COC(=O)CNCN | COC(=O)C[N-]CN | 381.0 |
| benzyl | NCNCCc1ccccc1 | NC[N-]CCc1ccccc1 | 381.2 |
| isopropyl | CC(C)CNCN | CC(C)C[N-]CN | 383.8 |
| cyano | N#CCNCN | N#CC[N-]CN | 372.4 |
| trifluoromethyl | NCNCC(F)(F)F | NC[N-]CC(F)(F)F | 374.4 |
| formyl | NCNCC=O | NC[N-]CC=O | 375.1 |
| H | CNCN | C[N-]CN | 388.4 |
| dimethylamino | CN(C)CNCN | CN(C)C[N-]CN | 380.5 |